Calculated positions (Å), relaxed molecules. Atoms in the order of the SMILES, hydrogens last

atom x y z
O1 -1.581 -2.442 0.575
C2 -1.629 -2.025 1.703
O3 -2.787 -1.864 2.371
C4 -0.443 -1.578 2.518
C5 -0.328 -0.077 2.457
C6 0.459 0.610 1.626
C7 1.380 0.053 0.578
C8 0.975 0.527 -0.797
C9 -0.027 -0.137 -1.505
C10 -0.432 0.312 -2.755
C11 0.168 1.441 -3.298
Cl12 -0.339 2.010 -4.854
C13 1.165 2.121 -2.614
C14 1.561 1.656 -1.365
H15 -3.492 -2.119 1.763
H16 -0.586 -1.895 3.550
H17 0.436 -2.068 2.113
H18 -0.970 0.473 3.133
H19 0.423 1.693 1.681
H20 1.381 -1.035 0.599
H21 2.399 0.388 0.783
H22 -0.496 -1.013 -1.074
H23 -1.204 -0.204 -3.306
H24 1.622 2.995 -3.054
H25 2.343 2.179 -0.829

SMILES: O=C(O)C/C=C\Cc1ccc(Cl)cc1

atom x y z
C1 -3.464 -0.513 2.380
C2 -2.333 -0.300 1.483
C3 -1.399 -0.121 0.738
C4 -0.293 0.099 -0.144
C5 -0.506 0.592 -1.435
C6 0.582 0.802 -2.271
C7 1.874 0.532 -1.840
C8 2.097 0.039 -0.553
N9 3.397 -0.176 -0.091
C10 1.006 -0.173 0.289
H11 -3.126 -0.599 3.411
H12 -3.997 -1.426 2.120
H13 -4.165 0.317 2.319
H14 -1.511 0.803 -1.767
H15 0.425 1.182 -3.270
H16 2.716 0.705 -2.499
H17 3.466 -0.851 0.652
H18 4.068 -0.363 -0.818
H19 1.162 -0.549 1.292

SMILES: CC#Cc1cccc(N)c1

atom x y z
C1 -0.441 1.307 1.479
Si2 0.867 1.914 0.300
C3 0.163 3.221 -0.829
C4 2.336 2.579 1.238
C5 1.483 0.483 -0.767
S6 0.155 -0.368 -1.647
C7 -0.248 -1.608 -0.464
O8 0.358 -1.783 0.567
C9 -1.454 -2.437 -0.857
C10 -1.392 -3.814 -0.201
C11 -2.589 -4.596 -0.504
N12 -3.546 -5.193 -0.759
H13 -0.066 0.501 2.108
H14 -0.772 2.122 2.125
H15 -1.316 0.937 0.941
H16 -0.232 4.060 -0.255
H17 -0.652 2.821 -1.435
H18 0.924 3.612 -1.507
H19 3.124 2.911 0.559
H20 2.051 3.433 1.854
H21 2.759 1.820 1.896
H22 1.996 -0.271 -0.169
H23 2.173 0.836 -1.536
H24 -2.342 -1.899 -0.520
H25 -1.520 -2.516 -1.942
H26 -1.296 -3.708 0.877
H27 -0.519 -4.363 -0.551

SMILES: C[Si](C)(C)CSC(=O)CCC#N

atom x y z
C1 1.688 0.898 2.118
S2 0.216 -0.108 2.355
C3 -0.760 0.496 0.958
N4 -0.190 0.203 -0.335
C5 0.365 1.177 -1.102
O6 0.869 0.986 -2.189
C7 -0.134 -1.165 -0.803
C8 -1.305 -1.471 -1.703
F9 -1.231 -2.761 -2.109
F10 -2.469 -1.332 -1.006
H11 2.146 0.694 1.152
H12 2.388 0.625 2.903
H13 1.452 1.957 2.206
H14 -0.882 1.576 1.039
H15 -1.738 0.029 1.052
H16 0.309 2.171 -0.635
H17 -0.151 -1.839 0.053
H18 0.782 -1.312 -1.369
H19 -1.356 -0.828 -2.579

SMILES: CSCN(C=O)CC(F)F

atom x y z
C1 -1.119 1.002 -4.598
C2 -0.449 0.961 -3.437
C3 -0.749 -0.026 -2.422
C4 -0.141 -0.163 -1.229
O5 -0.468 -1.238 -0.446
C6 -0.610 -0.992 0.902
C7 -1.130 0.203 1.382
C8 -1.265 0.377 2.759
C9 -0.897 -0.634 3.635
C10 -0.387 -1.831 3.133
C11 -0.236 -2.015 1.767
C12 0.954 0.719 -0.746
O13 1.006 1.907 -0.991
C14 2.110 0.066 0.036
N15 2.789 0.962 0.780
O16 2.369 -1.114 -0.065
H17 -1.912 0.298 -4.811
H18 -0.890 1.741 -5.350
H19 0.329 1.684 -3.236
H20 -1.510 -0.761 -2.653
H21 -1.437 0.979 0.695
H22 -1.670 1.304 3.137
H23 -1.004 -0.494 4.701
H24 -0.094 -2.620 3.811
H25 0.182 -2.921 1.355
H26 2.596 1.939 0.658
H27 3.633 0.665 1.233

SMILES: C=C/C=C(/Oc1ccccc1)C(=O)C(N)=O

atom x y z
C1 -3.233 -2.204 0.951
S2 -2.622 -1.062 -0.300
C3 -0.990 -0.757 0.437
O4 -1.065 -0.131 1.691
C5 -0.151 0.071 -0.532
O6 -0.729 1.366 -0.542
C7 1.305 0.122 -0.085
C8 2.161 0.854 -1.078
C9 3.122 1.872 -0.667
O10 1.865 2.256 -1.236
H11 -3.233 -1.724 1.927
H12 -4.251 -2.466 0.677
H13 -2.628 -3.109 0.980
H14 -0.517 -1.725 0.604
H15 -1.347 0.773 1.505
H16 -0.217 -0.381 -1.527
H17 -0.044 1.998 -0.786
H18 1.687 -0.896 0.023
H19 1.355 0.607 0.890
H20 2.328 0.354 -2.026
H21 3.978 2.088 -1.292
H22 3.228 2.095 0.386

SMILES: CS[C@H](O)[C@@H](O)C[C@@H]1CO1

atom x y z
C1 -1.697 -0.072 -2.422
C2 -0.509 -0.604 -2.132
C3 0.550 0.057 -1.302
C4 1.802 0.302 -2.153
C5 2.871 1.134 -1.457
C6 0.867 -0.795 -0.070
C7 -0.324 -0.967 0.885
C8 0.048 -1.876 2.023
C9 -0.508 -3.065 2.243
C10 -0.827 0.359 1.384
C11 -2.084 0.881 1.253
C12 -2.217 2.176 1.831
C13 -1.053 2.617 2.388
S14 0.204 1.464 2.215
H15 -1.978 0.903 -2.045
H16 -2.412 -0.595 -3.041
H17 -0.260 -1.588 -2.522
H18 0.168 1.026 -0.966
H19 2.218 -0.663 -2.459
H20 1.493 0.810 -3.069
H21 3.692 1.350 -2.139
H22 2.459 2.084 -1.116
H23 3.290 0.623 -0.592
H24 1.696 -0.352 0.486
H25 1.197 -1.787 -0.393
H26 -1.150 -1.425 0.336
H27 0.832 -1.520 2.685
H28 -1.296 -3.441 1.603
H29 -0.196 -3.689 3.068
H30 -2.881 0.352 0.753
H31 -3.130 2.750 1.829
H32 -0.866 3.550 2.892

SMILES: C=C[C@H](CC)C[C@@H](C=C)c1cccs1